Calculated conformers (isolated molecules, atoms numbered as in the SMILES, hydrogens last, ±0.4 kJ/mol):

**C[Si](C)(C)CC(=O)CCO**

conformer: shape | energy above the lowest (kJ/mol)
1: C1-Si2-C5-C6 -173°; Si2-C5-C6-O7 -80°; C5-C6-C8-C9 -169°; C6-C8-C9-O10 -64°; C8-C9-O10-H26 63°; hydrogen bond O10-H···O7 2.10 Å | 0.0
2: C1-Si2-C5-C6 171°; Si2-C5-C6-O7 -90°; C5-C6-C8-C9 -145°; C6-C8-C9-O10 71°; C8-C9-O10-H26 -164° | 8.3
3: C1-Si2-C5-C6 179°; Si2-C5-C6-O7 3°; C5-C6-C8-C9 -173°; C6-C8-C9-O10 -64°; C8-C9-O10-H26 65°; hydrogen bond O10-H···O7 2.14 Å | 10.5
4: C1-Si2-C5-C6 66°; Si2-C5-C6-O7 -79°; C5-C6-C8-C9 -172°; C6-C8-C9-O10 179°; C8-C9-O10-H26 178° | 12.0
5: C1-Si2-C5-C6 -173°; Si2-C5-C6-O7 -79°; C5-C6-C8-C9 -169°; C6-C8-C9-O10 176°; C8-C9-O10-H26 70° | 14.8

**C[Si](C)(C)CC(=O)Cc1ccc(C#N)cc1**

1: C1-Si2-C5-C6 -172°; Si2-C5-C6-O7 -81°; C5-C6-C8-C9 -158°; C6-C8-C9-C10 -64° | 0.0
2: C1-Si2-C5-C6 -173°; Si2-C5-C6-O7 -81°; C5-C6-C8-C9 78°; C6-C8-C9-C10 -113° | 0.3
3: C1-Si2-C5-C6 -50°; Si2-C5-C6-O7 -57°; C5-C6-C8-C9 -69°; C6-C8-C9-C10 -80° | 0.3
4: C1-Si2-C5-C6 48°; Si2-C5-C6-O7 -66°; C5-C6-C8-C9 -78°; C6-C8-C9-C10 -68° | 1.0

**C[Si](C)(C)CC(=O)Cc1ccc([N+](=O)[O-])cc1**

1: C1-Si2-C5-C6 -172°; Si2-C5-C6-O7 -81°; C5-C6-C8-C9 -157°; C6-C8-C9-C10 -65°; C11-C12-N13-O14 180° | 0.0
2: C1-Si2-C5-C6 -55°; Si2-C5-C6-O7 -83°; C5-C6-C8-C9 79°; C6-C8-C9-C10 64°; C11-C12-N13-O14 0° | 0.5
3: C1-Si2-C5-C6 66°; Si2-C5-C6-O7 -81°; C5-C6-C8-C9 77°; C6-C8-C9-C10 -113°; C11-C12-N13-O14 1° | 0.5
4: C1-Si2-C5-C6 -169°; Si2-C5-C6-O7 -58°; C5-C6-C8-C9 -72°; C6-C8-C9-C10 -79°; C11-C12-N13-O14 178° | 0.6
5: C1-Si2-C5-C6 173°; Si2-C5-C6-O7 78°; C5-C6-C8-C9 173°; C6-C8-C9-C10 -78°; C11-C12-N13-O14 0° | 2.4

**C[Si](C)(C)CC(=O)Cc1ccco1**

1: C1-Si2-C5-C6 -56°; Si2-C5-C6-O7 -64°; C5-C6-C8-C9 -56°; C6-C8-C9-C10 101° | 0.0
2: C1-Si2-C5-C6 169°; Si2-C5-C6-O7 83°; C5-C6-C8-C9 -35°; C6-C8-C9-C10 -91° | 0.3
3: C1-Si2-C5-C6 -59°; Si2-C5-C6-O7 85°; C5-C6-C8-C9 -29°; C6-C8-C9-C10 116° | 0.5
4: C1-Si2-C5-C6 -109°; Si2-C5-C6-O7 -76°; C5-C6-C8-C9 -50°; C6-C8-C9-C10 114° | 0.7
5: C1-Si2-C5-C6 67°; Si2-C5-C6-O7 -79°; C5-C6-C8-C9 62°; C6-C8-C9-C10 82° | 1.0

**C[Si](C)(C)CC(=O)Cc1cccs1**

1: C1-Si2-C5-C6 74°; Si2-C5-C6-O7 -62°; C5-C6-C8-C9 -65°; C6-C8-C9-C10 -87° | 0.0
2: C1-Si2-C5-C6 -66°; Si2-C5-C6-O7 81°; C5-C6-C8-C9 -70°; C6-C8-C9-C10 -59° | 1.3
3: C1-Si2-C5-C6 55°; Si2-C5-C6-O7 85°; C5-C6-C8-C9 -47°; C6-C8-C9-C10 -72° | 1.5
4: C1-Si2-C5-C6 -179°; Si2-C5-C6-O7 85°; C5-C6-C8-C9 -41°; C6-C8-C9-C10 112° | 1.7

**Cc1ccc(CC(=O)CC(C)(C)C)cc1**

1: C4-C5-C6-C7 -112°; C5-C6-C7-O8 -101°; C6-C7-C9-C10 -157°; C7-C9-C10-C11 174° | 0.0
2: C4-C5-C6-C7 111°; C5-C6-C7-O8 102°; C6-C7-C9-C10 149°; C7-C9-C10-C11 -171° | 0.1
3: C4-C5-C6-C7 -110°; C5-C6-C7-O8 -102°; C6-C7-C9-C10 -141°; C7-C9-C10-C11 -69° | 0.2
4: C4-C5-C6-C7 63°; C5-C6-C7-O8 -107°; C6-C7-C9-C10 103°; C7-C9-C10-C11 -57° | 1.8
5: C4-C5-C6-C7 -107°; C5-C6-C7-O8 -122°; C6-C7-C9-C10 176°; C7-C9-C10-C11 62° | 2.0